A molecule relaxed and distorted: calculated positions (Å); atoms in the order of the SMILES, hydrogens last

**N#C[C@@H]1C(=O)NC(=O)[C@H]1CC(=O)O**

Relaxed:
{"atoms": ["N", "C", "C", "C", "O", "N", "C", "O", "C", "C", "C", "O", "O", "H", "H", "H", "H", "H", "H"],
 "positions": [[-0.315, 2.673, -2.558], [-0.02, 1.733, -1.954], [0.299, 0.563, -1.145], [0.431, -0.712, -1.992], [1.059, -0.842, -3.004], [-0.288, -1.694, -1.342], [-0.927, -1.281, -0.19], [-1.53, -1.988, 0.574], [-0.773, 0.23, -0.093], [-0.495, 0.681, 1.329], [0.753, 0.05, 1.885], [1.461, -0.716, 1.281], [0.995, 0.443, 3.141], [1.273, 0.708, -0.678], [-0.271, -2.657, -1.638], [-1.729, 0.652, -0.408], [-1.326, 0.398, 1.975], [-0.4, 1.765, 1.39], [1.8, -0.007, 3.427]]}

524 meV higher:
{"atoms": ["N", "C", "C", "C", "O", "N", "C", "O", "C", "C", "C", "O", "O", "H", "H", "H", "H", "H", "H"],
 "positions": [[-0.374, 2.685, -2.543], [-0.016, 1.728, -1.955], [0.286, 0.591, -1.156], [0.463, -0.733, -2.015], [1.054, -0.864, -3.016], [-0.26, -1.712, -1.305], [-0.934, -1.294, -0.201], [-1.497, -1.976, 0.538], [-0.748, 0.214, -0.081], [-0.474, 0.711, 1.335], [0.724, 0.088, 1.886], [1.439, -0.709, 1.308], [1.002, 0.445, 3.126], [1.282, 0.679, -0.622], [-0.291, -2.639, -1.617], [-1.76, 0.603, -0.452], [-1.331, 0.394, 1.984], [-0.419, 1.765, 1.383], [1.787, -0.004, 3.451]]}